**Computed reaction energies (gas phase, 298.15 K, machine-learned potential, ±0.7 kcal/mol)**

reaction	reaction enthalpy (kcal/mol)
FC(F)(F)c1cc(Cl)no1 + chlorine, ClCl ⇌ FC(F)(F)c1onc(Cl)c1Cl + hydrogen chloride, Cl	-21.8